Calculated positions (Å), relaxed molecules. Atoms in the order of the SMILES, hydrogens last

19
C5H8N2O4
C -2.416 -1.629 -1.123
C -1.081 -1.560 -0.435
O -0.065 -2.030 -0.911
N -1.080 -0.911 0.774
C 0.124 -0.671 1.496
O 0.724 0.586 1.179
C 1.436 0.600 0.048
C 1.993 1.683 -0.509
N 1.896 3.022 0.000
O 2.452 3.891 -0.667
O 1.282 3.226 1.039
H -3.247 -1.598 -0.422
H -2.460 -2.540 -1.712
H -2.501 -0.780 -1.801
H -1.919 -0.446 1.072
H 0.819 -1.481 1.284
H -0.089 -0.612 2.557
H 1.563 -0.353 -0.455
H 2.567 1.610 -1.414

Bonds of each atom but hydrogen, with their lengths:
C1: C2 1.503, H12 1.088, H13 1.086, H14 1.090
C2: C1 1.503, O3 1.216, N4 1.372
O3: C2 1.216
N4: C2 1.372, C5 1.424, H15 1.004
C5: N4 1.424, O6 1.428, H16 1.088, H17 1.084
O6: C5 1.428, C7 1.337
C7: O6 1.337, C8 1.339, H18 1.085
C8: C7 1.339, N9 1.436, H19 1.074
N9: C8 1.436, O10 1.228, O11 1.224
O10: N9 1.228
O11: N9 1.224

Double bonds: C2=O3, C7=C8, N9=O10

SMILES: CC(=O)NCO/C=C\[N+](=O)[O-]

23
C6H14O3
C -0.487 -0.060 -3.063
C 0.673 0.405 -2.195
C 0.589 -0.076 -0.759
O 1.819 0.279 -0.138
C -0.569 0.555 0.021
O -0.321 1.928 0.239
C -0.850 -0.173 1.323
O 0.343 -0.296 2.078
C 0.110 -0.899 3.332
H -0.601 -1.144 -3.020
H -1.430 0.390 -2.755
H -0.321 0.214 -4.103
H 1.616 0.033 -2.599
H 0.735 1.494 -2.190
H 0.462 -1.166 -0.751
H 1.763 -0.033 0.774
H -1.483 0.488 -0.572
H 0.628 2.002 0.389
H -1.255 -1.170 1.108
H -1.594 0.391 1.895
H 1.062 -0.955 3.850
H -0.298 -1.907 3.212
H -0.590 -0.302 3.923

Bonds of each atom but hydrogen, with their lengths:
C1: C2 1.522, H10 1.091, H11 1.089, H12 1.088
C2: C1 1.522, C3 1.517, H13 1.091, H14 1.091
C3: C2 1.517, O4 1.423, C5 1.532, H15 1.097
O4: C3 1.423, H16 0.966
C5: C3 1.532, O6 1.412, C7 1.518, H17 1.092
O6: C5 1.412, H18 0.964
C7: C5 1.518, O8 1.417, H19 1.097, H20 1.095
O8: C7 1.417, C9 1.411
C9: O8 1.411, H21 1.085, H22 1.094, H23 1.093

SMILES: CC[C@@H](O)[C@H](O)COC

18
C5H9NO3
O -0.968 2.614 -1.690
N 0.015 2.054 -1.230
O 0.971 1.659 -1.883
C 0.019 1.789 0.240
C -0.969 0.677 0.553
C -0.697 -0.624 -0.198
C 0.682 -1.156 0.065
C 0.918 -2.553 0.418
O 0.939 -1.535 1.424
H -0.271 2.721 0.715
H 1.039 1.526 0.497
H -1.976 1.030 0.334
H -0.907 0.490 1.626
H -0.823 -0.478 -1.273
H -1.432 -1.366 0.116
H 1.503 -0.614 -0.395
H 0.076 -3.231 0.474
H 1.880 -3.002 0.208

Bonds of each atom but hydrogen, with their lengths:
O1: N2 1.221
N2: O1 1.221, O3 1.223, C4 1.494
O3: N2 1.223
C4: N2 1.494, C5 1.520, H10 1.086, H11 1.084
C5: C4 1.520, C6 1.527, H12 1.089, H13 1.091
C6: C5 1.527, C7 1.501, H14 1.092, H15 1.091
C7: C6 1.501, C8 1.460, O9 1.434, H16 1.086
C8: C7 1.460, O9 1.431, H17 1.082, H18 1.082
O9: C7 1.434, C8 1.431

Double bond: O1=N2

SMILES: O=[N+]([O-])CCC[C@@H]1CO1

20
C6H11O2P
C 2.531 0.191 0.469
P 1.763 1.053 -0.952
C 2.165 -0.116 -2.311
C 0.028 0.629 -0.729
C -0.580 0.284 0.416
C -2.036 0.044 0.461
O -2.769 0.150 -0.505
C -2.621 -0.366 1.793
O -3.997 -0.579 1.702
H 3.612 0.196 0.331
H 2.187 -0.840 0.556
H 2.314 0.725 1.393
H 3.228 -0.037 -2.538
H 1.610 0.163 -3.205
H 1.928 -1.147 -2.048
H -0.608 0.737 -1.604
H -0.031 0.161 1.342
H -2.106 -1.273 2.127
H -2.393 0.420 2.522
H -4.223 -0.395 0.780

Bonds of each atom but hydrogen, with their lengths:
C1: P2 1.831, H10 1.090, H11 1.090, H12 1.089
P2: C1 1.831, C3 1.837, C4 1.800
C3: P2 1.837, H13 1.090, H14 1.089, H15 1.090
C4: P2 1.800, C5 1.342, H16 1.087
C5: C4 1.342, C6 1.476, H17 1.084
C6: C5 1.476, O7 1.217, C8 1.511
O7: C6 1.217
C8: C6 1.511, O9 1.395, H18 1.095, H19 1.096
O9: C8 1.395, H20 0.967

Double bonds: C4=C5, C6=O7

SMILES: CP(C)/C=C/C(=O)CO